Vibrations (computed, gas phase, harmonic):

Cc1cnc(S(N)(=O)=O)nc1CCC[C@@](C)(CBr)[C@H]1C[C@H]1F, C14H21BrFN3O2S:

Vibrational wavenumbers, cm⁻¹: 6, 9, 27, 29, 48, 64, 75, 81, 106, 113, 143, 151, 167, 170, 189, 220, 235, 250, 263, 280, 286, 296, 314, 321, 364, 375, 384, 403, 432, 442, 458, 494, 532, 544, 561, 596, 608, 640, 658, 676, 714, 716, 743, 790, 795, 804, 836, 852, 873, 888, 933, 949, 955, 962, 1004, 1023, 1023, 1048, 1064, 1070, 1074, 1081, 1088, 1106, 1132, 1136, 1149, 1157, 1178, 1187, 1198, 1216, 1230, 1253, 1273, 1282, 1287, 1289, 1304, 1330, 1352, 1374, 1386, 1390, 1409, 1416, 1422, 1426, 1428, 1454, 1474, 1477, 1486, 1492, 1496, 1500, 1507, 1508, 1524, 1587, 1604, 1629, 3006, 3012, 3041, 3042, 3042, 3056, 3065, 3092, 3107, 3111, 3119, 3132, 3144, 3148, 3154, 3169, 3170, 3196, 3247, 3534, 3643
Zero-point energy: 9.458 eV
Entropy at 298.15 K (vibrations below 60 cm^-1 counted as 60): 682.4 J/(mol K)
Rotational constants (GHz): 0.342, 0.088, 0.074

Cc1cnc(S[C@@H](CO)C(=O)Nc2ccnc3c2CCN3)s1, C14H16N4O2S2:

Vibrational wavenumbers, cm⁻¹: 16, 23, 41, 65, 69, 89, 109, 125, 140, 151, 160, 166, 174, 191, 234, 247, 274, 281, 302, 314, 315, 356, 441, 450, 482, 514, 516, 544, 556, 562, 593, 610, 619, 627, 657, 682, 699, 735, 758, 771, 794, 800, 838, 845, 855, 857, 895, 919, 954, 985, 1005, 1009, 1049, 1064, 1066, 1067, 1085, 1096, 1100, 1112, 1175, 1188, 1194, 1199, 1200, 1207, 1245, 1267, 1279, 1311, 1318, 1326, 1336, 1356, 1367, 1404, 1424, 1432, 1433, 1451, 1471, 1489, 1490, 1502, 1503, 1521, 1533, 1589, 1595, 1645, 1679, 1744, 3004, 3023, 3033, 3046, 3093, 3098, 3111, 3115, 3119, 3133, 3180, 3220, 3266, 3407, 3608, 3783
Zero-point energy: 8.070 eV
Entropy at 298.15 K (vibrations below 60 cm^-1 counted as 60): 623.4 J/(mol K)
Rotational constants (GHz): 0.282, 0.189, 0.120

Cc1cnc2c(C[N+](=O)[O-])nc(C(N)=O)cc2n1, C10H9N5O3:

Vibrational wavenumbers, cm⁻¹: 27, 52, 57, 63, 67, 91, 123, 152, 214, 231, 277, 287, 311, 316, 328, 356, 434, 457, 475, 530, 554, 573, 584, 605, 630, 635, 680, 680, 737, 768, 775, 798, 841, 924, 935, 947, 948, 968, 991, 1040, 1063, 1085, 1106, 1132, 1198, 1241, 1262, 1321, 1340, 1351, 1379, 1398, 1415, 1426, 1458, 1461, 1470, 1489, 1491, 1511, 1602, 1614, 1622, 1629, 1652, 1768, 3047, 3113, 3114, 3163, 3166, 3183, 3227, 3603, 3748
Zero-point energy: 5.350 eV
Entropy at 298.15 K (vibrations below 60 cm^-1 counted as 60): 535.5 J/(mol K)
Rotational constants (GHz): 0.473, 0.376, 0.221

Cc1cnc2c(c1)C[C@@H](/C=C/c1ncncn1)N2, C13H13N5:

Vibrational wavenumbers, cm⁻¹: 27, 32, 46, 81, 94, 104, 166, 209, 214, 231, 260, 324, 351, 357, 360, 419, 472, 480, 543, 545, 565, 579, 634, 651, 703, 726, 746, 777, 816, 853, 884, 900, 902, 915, 947, 976, 982, 1005, 1012, 1013, 1020, 1045, 1068, 1087, 1138, 1153, 1160, 1177, 1184, 1214, 1232, 1268, 1279, 1297, 1303, 1312, 1335, 1337, 1346, 1401, 1421, 1424, 1425, 1454, 1469, 1484, 1495, 1502, 1518, 1578, 1609, 1638, 1670, 1710, 2990, 3035, 3037, 3100, 3117, 3124, 3165, 3167, 3174, 3187, 3188, 3190, 3599
Zero-point energy: 6.740 eV
Entropy at 298.15 K (vibrations below 60 cm^-1 counted as 60): 517.2 J/(mol K)
Rotational constants (GHz): 2.014, 0.133, 0.131